Geometry and vibrations, computed (isolated molecules, Å, at the energy minimum)

CS(=O)(=O)[C@@H](O)/C=C/C(N)=O, C5H9NO4S:

Harmonic vibrations (cm^-1): 33, 57, 69, 112, 137, 158, 177, 209, 232, 272, 306, 346, 394, 429, 477, 488, 514, 561, 568, 643, 675, 727, 828, 895, 917, 972, 974, 1000, 1067, 1107, 1130, 1157, 1220, 1266, 1305, 1310, 1350, 1365, 1396, 1430, 1457, 1466, 1630, 1709, 1765, 3021, 3064, 3171, 3172, 3181, 3183, 3614, 3755, 3771
Zero-point energy: 396.1 kJ/mol
Entropy at 298.15 K (vibrations below 60 cm^-1 counted as 60): 467.6 J/(mol K)
Rotational constants (GHz): 1.876, 0.512, 0.472

20
CS(=O)(=O)[C@@H](O)/C=C/C(N)=O
H -0.35 -1.43 3.54
O 0.60 2.26 -1.26
C 0.89 1.15 -0.48
H -0.79 -1.16 -1.61
C -0.22 0.01 1.44
O 2.23 0.37 -2.55
H 0.73 -0.38 1.78
C -1.47 -0.35 2.17
H 0.17 -1.47 -3.09
O 1.86 -1.30 -0.74
N -1.27 -1.12 3.27
H -1.25 1.17 0.03
H -2.06 -1.41 3.80
C -0.12 -0.73 -2.35
S 1.38 -0.23 -1.56
H 1.79 1.27 0.13
H -0.56 0.14 -2.83
O -2.57 0.02 1.82
C -0.29 0.79 0.36
H 1.32 2.37 -1.88

CC(C)[C@H]1CC[C@@H](C(=O)O)CC1, C10H18O2:

Harmonic vibrations (cm^-1): 37, 52, 60, 154, 176, 219, 234, 250, 280, 294, 331, 365, 403, 434, 462, 486, 533, 574, 583, 661, 734, 788, 801, 853, 864, 921, 926, 932, 950, 973, 974, 1045, 1055, 1060, 1093, 1111, 1146, 1148, 1156, 1202, 1216, 1226, 1246, 1298, 1310, 1327, 1331, 1337, 1359, 1370, 1375, 1393, 1399, 1405, 1412, 1422, 1425, 1483, 1491, 1495, 1499, 1503, 1508, 1515, 1518, 1807, 2976, 3008, 3022, 3029, 3030, 3035, 3036, 3039, 3045, 3080, 3088, 3100, 3102, 3105, 3107, 3108, 3119, 3773
Zero-point energy: 710.5 kJ/mol
Entropy at 298.15 K (vibrations below 60 cm^-1 counted as 60): 457.7 J/(mol K)
Rotational constants (GHz): 1.635, 0.548, 0.541

30
CC(C)[C@H]1CC[C@@H](C(=O)O)CC1
C 1.22 -2.52 -1.50
H -1.20 3.17 -0.25
C 1.11 0.73 0.62
C 1.30 -1.65 -0.25
H -0.81 1.50 -1.95
H -2.36 1.18 -1.19
H 1.68 -2.02 -2.36
H 0.71 -1.79 1.85
C -0.79 -0.23 -0.68
H 1.10 2.54 -0.54
H 2.37 -1.50 -0.02
H 2.19 0.75 0.73
C -1.69 1.93 1.34
H 0.69 0.39 1.57
H 1.20 -3.32 1.12
C 0.60 2.14 0.34
H -3.44 1.72 1.97
C 0.72 -0.25 -0.49
C 0.67 -2.38 0.94
O -1.24 1.84 2.45
H -1.29 -0.57 0.23
C -1.28 1.17 -1.02
H 1.73 -3.47 -1.35
O -3.02 1.85 1.10
H -0.37 -2.63 0.73
H 0.84 2.80 1.18
C -0.90 2.17 0.07
H -1.09 -0.92 -1.48
H 0.18 -2.74 -1.76
H 1.17 0.12 -1.42

C[C@@H]1OC[C@@H]2[C@H]1CC[C@@H](NO)[C@H]2S(C)(=O)=O, C10H19NO4S:

Harmonic vibrations (cm^-1): 46, 61, 73, 103, 143, 163, 201, 206, 224, 232, 241, 253, 272, 274, 300, 324, 346, 363, 398, 450, 479, 490, 497, 516, 594, 616, 685, 720, 730, 780, 812, 849, 874, 891, 914, 953, 971, 981, 992, 1013, 1020, 1037, 1060, 1075, 1086, 1097, 1121, 1138, 1144, 1157, 1174, 1197, 1220, 1226, 1253, 1274, 1282, 1313, 1313, 1322, 1340, 1346, 1352, 1359, 1366, 1370, 1390, 1398, 1403, 1410, 1417, 1424, 1461, 1473, 1494, 1498, 1503, 1509, 1516, 1538, 3011, 3025, 3039, 3039, 3040, 3053, 3059, 3060, 3064, 3075, 3083, 3098, 3112, 3118, 3130, 3168, 3178, 3480, 3839
Zero-point energy: 788.2 kJ/mol
Entropy at 298.15 K (vibrations below 60 cm^-1 counted as 60): 524.4 J/(mol K)
Rotational constants (GHz): 0.770, 0.377, 0.321

35
C[C@@H]1OC[C@@H]2[C@H]1CC[C@@H](NO)[C@H]2S(C)(=O)=O
H 1.93 0.88 2.06
C 1.88 0.57 1.01
H 3.17 -1.56 -0.87
O -2.74 -0.66 -0.59
H 1.96 1.47 0.39
O 2.96 -0.31 0.73
H 2.35 -3.58 0.27
C 1.09 -1.10 -0.47
C -0.63 0.62 0.44
H -1.01 -0.38 -2.18
C 1.11 -0.32 -1.78
C 0.62 -0.23 0.70
H 0.46 -1.99 -0.56
C -0.58 1.32 -0.94
S -2.12 -0.39 0.69
H 0.41 -0.87 1.56
H 1.88 -2.64 1.69
O -2.11 2.97 -0.26
H -2.55 1.41 -1.36
H -0.16 0.94 -2.99
H -2.11 3.82 -0.70
H 1.36 -1.00 -2.59
C -0.22 0.36 -2.07
H 3.59 -2.80 1.26
O -1.78 -1.50 1.54
H 1.90 0.43 -1.74
C -3.21 0.66 1.59
C 2.58 -2.69 0.86
H -3.34 1.59 1.05
H -2.79 0.84 2.58
N -1.77 2.06 -1.33
H -4.14 0.11 1.67
H -0.72 1.38 1.22
C 2.50 -1.45 -0.01
H 0.22 2.06 -0.86

CS[C@@H]1O[C@@H]1B(O)O, C3H7BO3S:

Harmonic vibrations (cm^-1): 29, 60, 110, 150, 173, 199, 353, 375, 407, 527, 559, 607, 668, 709, 741, 802, 848, 920, 980, 991, 1025, 1053, 1082, 1138, 1261, 1293, 1344, 1364, 1440, 1477, 1479, 1492, 3051, 3125, 3140, 3143, 3155, 3821, 3859
Zero-point energy: 292.8 kJ/mol
Entropy at 298.15 K (vibrations below 60 cm^-1 counted as 60): 400.6 J/(mol K)
Rotational constants (GHz): 3.323, 1.025, 0.946

15
CS[C@@H]1O[C@@H]1B(O)O
O 0.78 -1.10 -2.00
S -1.46 0.30 0.09
O 1.25 0.73 0.22
B 1.03 -1.62 -0.77
C 1.15 -0.70 0.50
H 0.65 -0.15 -1.95
C -1.85 2.03 0.41
H -1.91 2.22 1.48
H 0.07 0.55 1.95
H -1.11 2.68 -0.05
H 1.81 -1.02 1.30
O 1.21 -2.95 -0.61
C 0.10 0.25 0.91
H -2.83 2.22 -0.03
H 1.11 -3.43 -1.43

CS[C@@H]1O[C@H]1B(O)O, C3H7BO3S:

Harmonic vibrations (cm^-1): 55, 82, 111, 136, 166, 217, 293, 386, 416, 526, 558, 652, 675, 734, 767, 835, 859, 898, 980, 992, 1026, 1059, 1099, 1132, 1238, 1286, 1345, 1361, 1430, 1478, 1483, 1493, 3050, 3118, 3141, 3147, 3154, 3800, 3858
Zero-point energy: 293.3 kJ/mol
Entropy at 298.15 K (vibrations below 60 cm^-1 counted as 60): 399.7 J/(mol K)
Rotational constants (GHz): 4.362, 0.809, 0.735

15
CS[C@@H]1O[C@H]1B(O)O
O -0.15 -0.39 -3.33
O 1.54 0.81 -2.20
C -0.35 -0.51 2.99
S -1.32 -0.78 1.49
H -0.95 -0.87 3.82
O -0.04 1.20 0.09
C -0.61 0.37 -0.95
H -0.15 0.54 3.13
H 0.50 -0.40 -4.04
H 0.58 -1.08 2.96
H 1.66 1.29 -1.37
C -0.13 -0.20 0.32
H -1.69 0.47 -1.04
B 0.30 0.26 -2.23
H 0.83 -0.70 0.35

C#CCC(=O)CCC(=O)c1ccc(F)cc1, C13H11FO2:

Harmonic vibrations (cm^-1): 18, 31, 40, 51, 93, 108, 116, 149, 242, 284, 294, 311, 324, 374, 406, 421, 434, 482, 491, 506, 564, 602, 640, 644, 659, 687, 718, 728, 770, 832, 837, 857, 867, 958, 975, 980, 984, 997, 1018, 1032, 1068, 1115, 1151, 1175, 1203, 1221, 1241, 1271, 1275, 1306, 1322, 1332, 1386, 1407, 1443, 1451, 1457, 1463, 1550, 1639, 1653, 1736, 1781, 2178, 3044, 3050, 3059, 3097, 3116, 3122, 3204, 3208, 3221, 3222, 3464
Zero-point energy: 539.2 kJ/mol
Entropy at 298.15 K (vibrations below 60 cm^-1 counted as 60): 517.9 J/(mol K)
Rotational constants (GHz): 1.941, 0.193, 0.188

27
C#CCC(=O)CCC(=O)c1ccc(F)cc1
F 4.50 2.81 -2.68
C -3.22 -2.63 2.06
C 0.49 0.00 0.01
H 2.80 -0.93 -0.87
H -4.38 -2.51 4.01
C 1.54 0.78 -0.70
C -0.77 0.72 0.47
C 2.70 0.12 -1.10
O -2.38 -1.07 -0.95
C -3.84 -2.56 3.10
O 0.63 -1.18 0.22
H -2.58 0.29 1.56
C -2.21 -1.30 0.22
H 2.29 3.89 -1.89
H -0.48 1.54 1.13
H 4.62 0.31 -2.08
C -1.70 -0.24 1.18
C -2.49 -2.68 0.80
H -1.51 -3.15 0.96
C 2.39 2.84 -1.66
H 0.49 2.67 -0.69
C 1.39 2.14 -0.99
C 3.53 2.15 -2.03
H -1.26 1.16 -0.40
H -1.22 -0.72 2.03
H -3.03 -3.26 0.05
C 3.71 0.80 -1.76